Tautomeric equilibria, computed (isolated molecules, 298.15 K, machine-learned potential, ±1.7 kJ/mol)

tautomer A	tautomer B	ΔH (A to B) (kJ/mol)	ΔG (A to B) (kJ/mol)
NC(O)=CC(S)C(=O)O	NC(=O)CC(S)C(=O)O	-85.3	-89.0
NC(=O)CC(S)=C(O)O	NC(=O)CC(S)C(=O)O	-75.9	-78.4
N=C(O)CC(S)C(=O)O	NC(=O)CC(S)C(=O)O	-56.7	-58.0
N=C(O)C=C(S)C(O)O	NC(=O)CC(S)C(=O)O	-155.8	-158.0
CCCCC(C=C(O)OC)c1ccccc1	CCCCC(CC(=O)OC)c1ccccc1	-109.9	-110.4